A distorted molecule: calculated positions (Å), displacements from the relaxed shape (Å), forces (eV/Å, ±0.009) and work on the way back, half of force times distance (eV); atoms in the order of the SMILES, hydrogens last

## O=C(O)C/C=C\c1cccc(-c2ccccc2)c1

32
positions, displacements, forces, work
O -1.126 0.871 2.698 0.000 0.000 0.000 0.021 -0.030 0.006 0.000
C -0.356 0.261 3.395 0.000 0.000 0.000 -0.018 0.038 -0.020 0.000
O -0.037 0.660 4.642 0.000 0.000 0.000 -0.013 0.023 0.012 0.000
C 0.375 -0.997 3.008 0.000 0.000 0.000 -0.006 0.008 -0.038 0.000
C 1.853 -0.757 2.871 0.000 0.000 0.000 -0.005 -0.004 0.075 0.000
C 2.532 -0.710 1.719 0.000 0.000 0.000 0.039 0.008 -0.047 0.000
C 1.975 -0.829 0.360 0.000 0.000 0.000 0.032 -0.053 -0.064 0.000
C 2.624 -1.643 -0.574 0.000 0.000 0.000 0.013 0.006 0.013 0.000
C 2.106 -1.785 -1.853 0.000 0.000 0.000 0.008 -0.013 -0.009 0.000
C 0.952 -1.105 -2.224 0.000 0.000 0.000 -0.013 0.008 -0.002 0.000
C 0.305 -0.259 -1.320 0.000 0.000 0.000 0.056 -0.062 -0.047 0.000
C -0.909 0.492 -1.711 0.000 0.000 0.000 0.021 -0.008 0.043 0.000
C -1.083 0.935 -3.024 0.000 0.000 0.000 0.000 0.009 -0.033 0.000
C -2.222 1.640 -3.393 0.000 0.000 0.000 -0.028 0.007 0.002 0.000
C -3.208 1.916 -2.452 0.000 0.000 0.000 0.015 0.003 -0.012 0.000
C -3.042 1.486 -1.140 0.000 0.000 0.000 -0.008 0.007 -0.002 0.000
C -1.904 0.781 -0.770 0.000 0.000 0.000 0.018 -0.009 -0.009 0.000
C 0.832 -0.133 -0.031 0.000 0.000 0.000 1.575 -2.307 -2.368 0.000
H -0.521 1.481 4.798 0.000 0.000 0.000 0.014 -0.021 -0.005 0.000
H 0.207 -1.732 3.796 0.000 0.000 0.000 -0.001 -0.012 0.011 0.000
H -0.056 -1.359 2.080 0.000 0.000 0.000 0.002 -0.005 0.006 0.000
H 2.402 -0.648 3.798 0.000 0.000 0.000 -0.008 0.003 -0.021 0.000
H 3.611 -0.611 1.780 0.000 0.000 0.000 -0.032 0.000 0.003 0.000
H 3.522 -2.173 -0.287 0.000 0.000 0.000 0.000 -0.003 -0.007 0.000
H 2.599 -2.434 -2.564 0.000 0.000 0.000 -0.009 0.011 0.007 0.000
H 0.545 -1.242 -3.216 0.000 0.000 0.000 0.000 -0.004 -0.010 0.000
H -0.312 0.749 -3.759 0.000 0.000 0.000 0.000 0.001 0.007 0.000
H -2.335 1.981 -4.413 0.000 0.000 0.000 0.002 -0.002 0.011 0.000
H -4.094 2.467 -2.736 0.000 0.000 0.000 0.004 -0.007 -0.001 0.000
H -3.801 1.697 -0.399 0.000 0.000 0.000 -0.006 0.002 0.003 0.000
H -1.792 0.453 0.254 0.000 0.000 0.000 0.004 0.003 0.010 0.000
H 0.397 0.493 0.610 0.038 -0.054 -0.056 -1.677 2.405 2.485 0.166

Sum of the work: 0.166 eV. Energy above the relaxed shape: 0.151 eV